Enthalpies of isomers, computed (gas phase, 298.15 K):

C12H15NO2 (±3 kJ/mol):

isomer: enthalpy above the lowest of these (kJ/mol)
CC(=O)NC/C=C\c1cccc(CO)c1: 0
CC(C)c1cccc(/C=C/C[N+](=O)[O-])c1: 275
COc1cccc(/C=C/CNC(C)=O)c1: 37
COC(=O)C/C=C\c1cccc(CN)c1: 31
C=CCOC(=O)c1cccc(N(C)C)c1: 71
NCc1cccc(C(=O)OCC2CC2)c1: 57
NCCOC(=O)c1cccc(C2CC2)c1: 50
C=Cc1cccc(C(=O)OCN(C)C)c1: 49

C6H10N4O (±2 kJ/mol):

CN(C)c1c[nH]c(C(N)=O)n1: 0
CN(C)c1nc(C(N)=O)c[nH]1: 1
CC(=O)Nc1cc(CN)n[nH]1: 48

C11H10N6O2S (±4 kJ/mol):

COc1cnc(S)c(C#Cc2c(N)nn(C=O)c2N)n1: 140
C#CN(c1ccncn1)c1c(N)sc(NC)c1[N+](=O)[O-]: 462
Nc1cccc(S(=O)(=O)Nc2[nH]cc3ncncc23)n1: 0

C8H10O2 (±0.8 kJ/mol):

C#CCCC(=O)/C=C(/C)O: 0
C#CCCC(=O)/C=C(\C)O: 41

C11H20BFN6O5 (±1.4 kJ/mol):

CC(=O)N[C@@]1(N)CC[C@@](F)([N+](=O)[O-])C[C@@H]1/N=N/C1(B(O)O)CNC1: 17
CC(=O)N[C@@]1(N)CC[C@@](F)([N+](=O)[O-])C[C@H]1/N=N\C1(B(O)O)CNC1: 77
CC(=O)N[C@@]1(N)CC[C@@](F)([N+](=O)[O-])C[C@H]1/N=N/C1(B(O)O)CNC1: 0

C13H13ClO3 (±1.1 kJ/mol):

C=C[C@@H](O/C=C/c1ccc(Cl)cc1)C(=O)OC: 0
C=C[C@@H](O/C=C\c1ccc(Cl)cc1)C(=O)OC: 0

C12H21F (±1 kJ/mol):

C=C[C@@H](CF)C[C@H](C=C)C(C)(C)C: 3
C=C[C@@H](CF)C[C@@H](C=C)C(C)(C)C: 0

C6H9NO3 (±1.9 kJ/mol):

CC[C@@](O)(C#N)CC(=O)O: 0
CC[C@@](O)(C#N)C(=O)OC: 63